## Conformers of COC[C@@H]1CC[C@H](CC#N)C1, computed (gas phase, atoms numbered as in the SMILES, hydrogens last, machine-learned potential, ±0.4 kJ/mol)

| conformer | shape | ΔE (kJ/mol) |
| --- | --- | --- |
| 1 | C1-O2-C3-C4 179°; O2-C3-C4-C5 56°; C6-C7-C8-C9 -178° | 0.00 |
| 2 | C1-O2-C3-C4 -179°; O2-C3-C4-C5 57°; C6-C7-C8-C9 63° | 0.42 |
| 3 | C1-O2-C3-C4 -180°; O2-C3-C4-C5 -179°; C6-C7-C8-C9 -60° | 1.35 |
| 4 | C1-O2-C3-C4 179°; O2-C3-C4-C5 -179°; C6-C7-C8-C9 61° | 2.27 |
| 5 | C1-O2-C3-C4 180°; O2-C3-C4-C5 -63°; C6-C7-C8-C9 -61° | 2.33 |